# Bond strengths, calculated (gas phase, 298.15 K, machine-learned potential, ±0.5 kcal/mol)

## CN(C)CCN

{"bond": "C-C", "radicals_formed": "[CH2]N(C)C + [CH2]N", "bond_dissociation_enthalpy_kcal_per_mol": 74.7}
{"bond": "C-N", "radicals_formed": "[CH3] + C[N]CCN", "bond_dissociation_enthalpy_kcal_per_mol": 77.6}
{"bond": "C-N", "radicals_formed": "C[N]C + [CH2]CN", "bond_dissociation_enthalpy_kcal_per_mol": 80.3}
{"bond": "C-N", "radicals_formed": "[CH2]CN(C)C + [NH2]", "bond_dissociation_enthalpy_kcal_per_mol": 86.1}
{"bond": "C-H", "radicals_formed": "CN(C)C[CH]N + [H]", "bond_dissociation_enthalpy_kcal_per_mol": 90.4}
{"bond": "C-H", "radicals_formed": "[CH2]N(C)CCN + [H]", "bond_dissociation_enthalpy_kcal_per_mol": 92.6}
{"bond": "C-H", "radicals_formed": "CN(C)[CH]CN + [H]", "bond_dissociation_enthalpy_kcal_per_mol": 92.8}
{"bond": "N-H", "radicals_formed": "CN(C)CC[NH] + [H]", "bond_dissociation_enthalpy_kcal_per_mol": 100.1}

## COC(=O)CC(N)CF

{"bond": "C-C", "radicals_formed": "[CH2]C(=O)OC + N[CH]CF", "bond_dissociation_enthalpy_kcal_per_mol": 79.3}
{"bond": "C-C", "radicals_formed": "COC(=O)C[CH]N + [CH2]F", "bond_dissociation_enthalpy_kcal_per_mol": 85.5}
{"bond": "C-N", "radicals_formed": "COC(=O)C[CH]CF + [NH2]", "bond_dissociation_enthalpy_kcal_per_mol": 88.5}
{"bond": "C-O", "radicals_formed": "[CH3] + NC(CF)CC([O])=O", "bond_dissociation_enthalpy_kcal_per_mol": 88.9}
{"bond": "C-H", "radicals_formed": "COC(=O)C[C](N)CF + [H]", "bond_dissociation_enthalpy_kcal_per_mol": 91.4}
{"bond": "C-C", "radicals_formed": "CO[C]=O + [CH2]C(N)CF", "bond_dissociation_enthalpy_kcal_per_mol": 94.9}
{"bond": "C-H", "radicals_formed": "COC(=O)[CH]C(N)CF + [H]", "bond_dissociation_enthalpy_kcal_per_mol": 95.6}
{"bond": "C-H", "radicals_formed": "[CH2]OC(=O)CC(N)CF + [H]", "bond_dissociation_enthalpy_kcal_per_mol": 99.6}
{"bond": "C-H", "radicals_formed": "COC(=O)CC(N)[CH]F + [H]", "bond_dissociation_enthalpy_kcal_per_mol": 100.7}
{"bond": "C-O", "radicals_formed": "C[O] + NC(CF)C[C]=O", "bond_dissociation_enthalpy_kcal_per_mol": 101.2}
{"bond": "N-H", "radicals_formed": "COC(=O)CC([NH])CF + [H]", "bond_dissociation_enthalpy_kcal_per_mol": 101.6}
{"bond": "C-F", "radicals_formed": "[CH2]C(N)CC(=O)OC + [F]", "bond_dissociation_enthalpy_kcal_per_mol": 113.7}

## COC(=O)CC(N)O

{"bond": "C-C", "radicals_formed": "[CH2]C(=O)OC + N[CH]O", "bond_dissociation_enthalpy_kcal_per_mol": 85.5}
{"bond": "C-N", "radicals_formed": "COC(=O)C[CH]O + [NH2]", "bond_dissociation_enthalpy_kcal_per_mol": 88.5}
{"bond": "C-O", "radicals_formed": "[CH3] + NC(O)CC([O])=O", "bond_dissociation_enthalpy_kcal_per_mol": 89.6}
{"bond": "C-H", "radicals_formed": "COC(=O)C[C](N)O + [H]", "bond_dissociation_enthalpy_kcal_per_mol": 94.0}
{"bond": "C-O", "radicals_formed": "COC(=O)C[CH]N + [OH]", "bond_dissociation_enthalpy_kcal_per_mol": 95.2}
{"bond": "C-C", "radicals_formed": "CO[C]=O + [CH2]C(N)O", "bond_dissociation_enthalpy_kcal_per_mol": 96.8}
{"bond": "C-H", "radicals_formed": "COC(=O)[CH]C(N)O + [H]", "bond_dissociation_enthalpy_kcal_per_mol": 96.9}
{"bond": "C-H", "radicals_formed": "[CH2]OC(=O)CC(N)O + [H]", "bond_dissociation_enthalpy_kcal_per_mol": 99.6}
{"bond": "C-O", "radicals_formed": "C[O] + NC(O)C[C]=O", "bond_dissociation_enthalpy_kcal_per_mol": 101.7}
{"bond": "N-H", "radicals_formed": "COC(=O)CC([NH])O + [H]", "bond_dissociation_enthalpy_kcal_per_mol": 102.8}
{"bond": "O-H", "radicals_formed": "COC(=O)CC(N)[O] + [H]", "bond_dissociation_enthalpy_kcal_per_mol": 107.9}

## COC(C)N

{"bond": "C-O", "radicals_formed": "[CH3] + CC(N)[O]", "bond_dissociation_enthalpy_kcal_per_mol": 83.4}
{"bond": "C-O", "radicals_formed": "C[O] + C[CH]N", "bond_dissociation_enthalpy_kcal_per_mol": 84.8}
{"bond": "C-C", "radicals_formed": "CO[CH]N + [CH3]", "bond_dissociation_enthalpy_kcal_per_mol": 86.6}
{"bond": "C-N", "radicals_formed": "C[CH]OC + [NH2]", "bond_dissociation_enthalpy_kcal_per_mol": 87.4}
{"bond": "C-H", "radicals_formed": "CO[C](C)N + [H]", "bond_dissociation_enthalpy_kcal_per_mol": 94.2}
{"bond": "C-H", "radicals_formed": "[CH2]OC(C)N + [H]", "bond_dissociation_enthalpy_kcal_per_mol": 95.1}
{"bond": "N-H", "radicals_formed": "COC(C)[NH] + [H]", "bond_dissociation_enthalpy_kcal_per_mol": 101.8}
{"bond": "C-H", "radicals_formed": "[CH2]C(N)OC + [H]", "bond_dissociation_enthalpy_kcal_per_mol": 102.5}

## COCC(N)CC(C)=O

{"bond": "C-C", "radicals_formed": "COC[CH]N + [CH2]C(C)=O", "bond_dissociation_enthalpy_kcal_per_mol": 78.2}
{"bond": "C-C", "radicals_formed": "[CH2]OC + CC(=O)C[CH]N", "bond_dissociation_enthalpy_kcal_per_mol": 80.1}
{"bond": "C-O", "radicals_formed": "[CH3] + CC(=O)CC(N)C[O]", "bond_dissociation_enthalpy_kcal_per_mol": 83.6}
{"bond": "C-C", "radicals_formed": "[CH2]C(N)COC + C[C]=O", "bond_dissociation_enthalpy_kcal_per_mol": 84.5}
{"bond": "C-C", "radicals_formed": "COCC(N)C[C]=O + [CH3]", "bond_dissociation_enthalpy_kcal_per_mol": 84.6}
{"bond": "C-O", "radicals_formed": "C[O] + [CH2]C(N)CC(C)=O", "bond_dissociation_enthalpy_kcal_per_mol": 86.5}
{"bond": "C-N", "radicals_formed": "COC[CH]CC(C)=O + [NH2]", "bond_dissociation_enthalpy_kcal_per_mol": 88.6}
{"bond": "C-H", "radicals_formed": "COC[C](N)CC(C)=O + [H]", "bond_dissociation_enthalpy_kcal_per_mol": 91.4}
{"bond": "C-H", "radicals_formed": "COCC(N)[CH]C(C)=O + [H]", "bond_dissociation_enthalpy_kcal_per_mol": 93.3}
{"bond": "C-H", "radicals_formed": "CO[CH]C(N)CC(C)=O + [H]", "bond_dissociation_enthalpy_kcal_per_mol": 96.3}
{"bond": "C-H", "radicals_formed": "[CH2]OCC(N)CC(C)=O + [H]", "bond_dissociation_enthalpy_kcal_per_mol": 96.3}
{"bond": "C-H", "radicals_formed": "[CH2]C(=O)CC(N)COC + [H]", "bond_dissociation_enthalpy_kcal_per_mol": 96.4}
{"bond": "N-H", "radicals_formed": "COCC([NH])CC(C)=O + [H]", "bond_dissociation_enthalpy_kcal_per_mol": 100.8}

## COCC(N)CC1CC1

{"bond": "C-C", "radicals_formed": "COC[CH]N + [CH2]C1CC1", "bond_dissociation_enthalpy_kcal_per_mol": 80.2}
{"bond": "C-C", "radicals_formed": "[CH2]OC + N[CH]CC1CC1", "bond_dissociation_enthalpy_kcal_per_mol": 80.6}
{"bond": "C-O", "radicals_formed": "[CH3] + NC(C[O])CC1CC1", "bond_dissociation_enthalpy_kcal_per_mol": 83.7}
{"bond": "C-O", "radicals_formed": "C[O] + [CH2]C(N)CC1CC1", "bond_dissociation_enthalpy_kcal_per_mol": 87.3}
{"bond": "C-N", "radicals_formed": "COC[CH]CC1CC1 + [NH2]", "bond_dissociation_enthalpy_kcal_per_mol": 87.8}
{"bond": "C-H", "radicals_formed": "COC[C](N)CC1CC1 + [H]", "bond_dissociation_enthalpy_kcal_per_mol": 90.7}
{"bond": "C-H", "radicals_formed": "CO[CH]C(N)CC1CC1 + [H]", "bond_dissociation_enthalpy_kcal_per_mol": 96.2}
{"bond": "C-H", "radicals_formed": "[CH2]OCC(N)CC1CC1 + [H]", "bond_dissociation_enthalpy_kcal_per_mol": 96.6}
{"bond": "C-H", "radicals_formed": "COCC(N)[CH]C1CC1 + [H]", "bond_dissociation_enthalpy_kcal_per_mol": 97.8}
{"bond": "C-C", "radicals_formed": "[CH2]C(N)COC + [CH]1CC1", "bond_dissociation_enthalpy_kcal_per_mol": 98.8}
{"bond": "N-H", "radicals_formed": "COCC([NH])CC1CC1 + [H]", "bond_dissociation_enthalpy_kcal_per_mol": 100.8}
{"bond": "C-H", "radicals_formed": "COCC(N)C[C]1CC1 + [H]", "bond_dissociation_enthalpy_kcal_per_mol": 105.8}
{"bond": "C-H", "radicals_formed": "COCC(N)CC1[CH]C1 + [H]", "bond_dissociation_enthalpy_kcal_per_mol": 108.7}